# Calculated geometry (gas phase, Å, at the energy minimum)

17
C7H7NO2
C 1.537 -0.378 -1.883
H -1.084 -2.497 2.289
C 1.543 -1.257 -2.707
C 0.191 0.992 -0.465
C -1.676 -2.165 1.439
O 1.435 2.293 1.136
C -1.031 -1.041 0.771
H -0.506 3.490 1.400
C 0.407 2.109 0.545
C -0.499 -0.115 0.210
H -2.663 -1.880 1.798
H -1.790 -3.001 0.751
H -0.434 1.370 -1.273
O -0.701 2.841 0.712
N 1.500 0.651 -1.008
H 2.207 0.622 -0.286
H 1.564 -2.032 -3.430
SMILES: C#CN[C@@H](C#CC)C(=O)O

22
C9H10ClNO
C -3.413 -0.168 -1.588
C 2.748 1.085 1.751
H 4.563 1.118 0.603
N -1.292 -0.340 -0.424
C -0.611 -0.271 0.765
H 3.189 1.570 2.611
H 1.197 -0.679 -1.315
H -3.066 -0.722 0.489
H 0.797 0.885 2.648
C 0.834 0.100 0.666
C -2.618 -0.836 -0.492
H -2.922 -0.306 -2.551
C 1.612 -0.161 -0.461
H -3.490 0.898 -1.378
C 1.412 0.713 1.777
C 3.521 0.832 0.621
H 3.557 -0.012 -1.352
H -0.788 -0.218 -1.284
H -4.409 -0.597 -1.648
Cl -2.619 -2.634 -0.788
C 2.955 0.202 -0.481
O -1.159 -0.457 1.834
SMILES: C[C@@H](Cl)NC(=O)c1ccccc1